Calculated reaction enthalpies from bond strengths (isolated molecules, 298.15 K, bond dissociation enthalpies in kJ/mol, machine-learned potential, ±2 kJ/mol):

O=C(O)c1cc2cccc(CO)c2[nH]1 + [H][H] -> O=Cc1cc2cccc(CO)c2[nH]1 + O: ΔH 12.9 kJ/mol
  broken: C-O in O=C(O)c1cc2cccc(CO)c2[nH]1 459.8, H-H in [H][H] 435.4
  formed: C-H in O=Cc1cc2cccc(CO)c2[nH]1 385.9, O-H in O 496.4